## Calculated conformers (gas phase, atoms numbered as in the SMILES, hydrogens last, ±0.1 kcal/mol)

### CC(=O)O[C@H]1N[C@@H]1c1ccc([N+](=O)[O-])cc1

{"conformer": "1", "shape": "C1-C2-O4-C5 -178°; C2-O4-C5-N6 -162°; N6-C7-C8-C9 -10°; C10-C11-N12-O13 179°", "delta_e_kcal_per_mol": 0.00}
{"conformer": "2", "shape": "C1-C2-O4-C5 -176°; C2-O4-C5-N6 -152°; N6-C7-C8-C9 -178°; C10-C11-N12-O13 -1°", "delta_e_kcal_per_mol": 0.03}
{"conformer": "3", "shape": "C1-C2-O4-C5 178°; C2-O4-C5-N6 96°; N6-C7-C8-C9 169°; C10-C11-N12-O13 0°", "delta_e_kcal_per_mol": 0.40}
{"conformer": "4", "shape": "C1-C2-O4-C5 -179°; C2-O4-C5-N6 -153°; N6-C7-C8-C9 44°; C10-C11-N12-O13 -179°", "delta_e_kcal_per_mol": 1.12}
{"conformer": "5", "shape": "C1-C2-O4-C5 -178°; C2-O4-C5-N6 -158°; N6-C7-C8-C9 149°; C10-C11-N12-O13 0°", "delta_e_kcal_per_mol": 1.21}

### CC(=O)O[C@H]1N[C@H]1c1ccncc1

{"conformer": "1", "shape": "C1-C2-O4-C5 174°; C2-O4-C5-N6 -151°; N6-C7-C8-C9 5°", "delta_e_kcal_per_mol": 0.00}
{"conformer": "2", "shape": "C1-C2-O4-C5 177°; C2-O4-C5-N6 -154°; N6-C7-C8-C9 17°", "delta_e_kcal_per_mol": 2.11}
{"conformer": "3", "shape": "C1-C2-O4-C5 175°; C2-O4-C5-N6 -158°; N6-C7-C8-C9 -25°", "delta_e_kcal_per_mol": 2.27}

### CC(C)(C)[C@H]1N[C@H]1C(F)(F)F

{"conformer": "1", "shape": "C1-C2-C5-N6 -161°; N6-C7-C8-F9 9°", "delta_e_kcal_per_mol": 0.00}
{"conformer": "2", "shape": "C1-C2-C5-N6 -128°; N6-C7-C8-F9 -82°", "delta_e_kcal_per_mol": 0.79}
{"conformer": "3", "shape": "C1-C2-C5-N6 80°; N6-C7-C8-F9 -110°", "delta_e_kcal_per_mol": 1.63}
{"conformer": "4", "shape": "C1-C2-C5-N6 -5°; N6-C7-C8-F9 38°", "delta_e_kcal_per_mol": 2.39}

### CC(C)(C)[C@H]1N[C@@H]1C(F)(F)F

{"conformer": "1", "shape": "C1-C2-C5-N6 -43°; N6-C7-C8-F9 83°", "delta_e_kcal_per_mol": 0.00}
{"conformer": "2", "shape": "C1-C2-C5-N6 80°; N6-C7-C8-F9 -160°", "delta_e_kcal_per_mol": 1.44}